Bond strengths of Cc1cc2cccc(C#N)c2[nH]1, computed (gas phase, 298.15 K, from a machine-learned potential, ±2 kJ/mol)

bond: radicals formed | bond dissociation enthalpy (kJ/mol)
C-C: [CH3] + N#Cc1cccc2c[c][nH]c12 | 470.2
C-C: Cc1cc2ccc[c]c2[nH]1 + [C]#N | 573.1
C-H: [CH2]c1cc2cccc(C#N)c2[nH]1 + [H] | 365.9
C-H: Cc1[c]c2cccc(C#N)c2[nH]1 + [H] | 503.0
C-H: Cc1cc2[c]ccc(C#N)c2[nH]1 + [H] | 473.9
C-H: Cc1cc2c[c]cc(C#N)c2[nH]1 + [H] | 475.3
C-H: Cc1cc2cc[c]c(C#N)c2[nH]1 + [H] | 480.1
N-H: CC1=Cc2cccc(C#N)c2[N]1 + [H] | 397.2